Conformers of NCNC(N)=S (computed, gas phase, atoms numbered as in the SMILES, hydrogens last, machine-learned potential, ±0.1 kcal/mol)

conformer,shape,relative energy (kcal/mol)
1,H7-N1-C2-N3 -66°; N1-C2-N3-C4 -71°; C2-N3-C4-N5 18°; N3-C4-N5-H12 172°; hydrogen bond N5-H···N1 2.12 Å,0.00
2,H7-N1-C2-N3 -57°; N1-C2-N3-C4 -71°; C2-N3-C4-N5 175°; N3-C4-N5-H12 28°,0.32
3,H7-N1-C2-N3 -61°; N1-C2-N3-C4 -65°; C2-N3-C4-N5 -17°; N3-C4-N5-H12 -169°,2.04
4,H7-N1-C2-N3 -86°; N1-C2-N3-C4 171°; C2-N3-C4-N5 174°; N3-C4-N5-H12 169°,2.34
5,H7-N1-C2-N3 66°; N1-C2-N3-C4 169°; C2-N3-C4-N5 174°; N3-C4-N5-H12 30°,3.31